Calculated interaction energies (isolated molecules, molecules kept rigid in the shapes that they have in contact, zero with the same shapes far apart, ±0.4 kJ/mol)

C[O-] (methoxide) and CF (fluoromethane), O···C:

distance (Å): interaction energy (kJ/mol)
2.25: -36.9
2.45: -52.2
2.65: -55.8
2.85: -53.9
3.05: -49.8
3.35: -42.7
3.65: -36.2
4.15: -27.8
4.65: -21.8
5.65: -14.6
6.65: -10.5
8.65: -6.2

CN(CO)N=O and Br (hydrogen bromide), O···Br:

2.88: -10.8
3.08: -23.3
3.28: -26.1
3.48: -24.6
3.68: -21.5
3.98: -16.3
4.28: -11.9
4.78: -6.8
5.28: -3.9
6.28: -1.3
7.28: -0.5
9.28: 0.0

O=C[O-] (formate) and c1ccccc1 (benzene), O···C:

2.79: -25.6
2.99: -42.2
3.19: -45.9
3.39: -43.9
3.59: -39.6
3.89: -32.4
4.19: -26.0
4.69: -18.0
5.19: -12.7
6.19: -6.7
7.19: -3.8
9.19: -1.8